# Electron affinities of radicals (computed, isolated molecules, 298.15 K, machine-learned potential, ±0.5 kcal/mol)

radical: anion; electron affinity (kcal/mol)
- [NH]CC(O)C=CC=O: [NH-]CC(O)C=CC=O; 44.0
- NC(=O)[C](O)C=CC=O: NC(=O)[C-](O)C=CC=O; 53.8
- O=C([CH]F)C=CCO: O=C(C=CCO)[CH-]F; 56.4
- NC(=O)C(=O)C=CC[O]: NC(=O)C(=O)C=CC[O-]; 57.1
- N#C[CH]C(O)C=CC=O: N#C[CH-]C(O)C=CC=O; 57.9
- [O]CC=CC(=O)CF: O=C(C=CC[O-])CF; 58.2
- [O]CC=CC(=O)F: O=C(F)C=CC[O-]; 61.4
- N#CCC(=O)C=CC[O]: N#CCC(=O)C=CC[O-]; 62.9
- NCC([O])C=CC=O: NCC([O-])C=CC=O; 65.0
- NC(=O)C([O])C=CC=O: NC(=O)C([O-])C=CC=O; 74.5
- N#CCC([O])C=CC=O: N#CCC([O-])C=CC=O; 75.8
- N#C[CH]C(=O)C=CCO: N#C[CH-]C(=O)C=CCO; 76.4
- [NH]C(=O)C(=O)C=CCO: [NH-]C(=O)C(=O)C=CCO; 81.0
- [NH]C(=O)C(O)C=CC=O: [NH-]C(=O)C(O)C=CC=O; 86.6